Reaction enthalpies from bond strengths, calculated (gas phase, 298.15 K, bond dissociation enthalpies in kcal/mol, ±0.6 kcal/mol):

CC(=O)C=Cc1ccc(C#N)cc1 + methane (C) → Cc1ccc(C#N)cc1 + C=CC(C)=O: ΔH 6.8 kcal/mol
  broken: C-C in CC(=O)C=Cc1ccc(C#N)cc1 116.8, C-H in methane (C) 104.7
  formed: C-C in Cc1ccc(C#N)cc1 104.2, C-H in C=CC(C)=O 110.5

CC(=O)C=Cc1ccc(Cl)cc1 + hydrogen ([H][H]) → hydrogen chloride (Cl) + CC(=O)C=Cc1ccccc1: ΔH -14.9 kcal/mol
  broken: Cl-C in CC(=O)C=Cc1ccc(Cl)cc1 97.0, H-H in hydrogen ([H][H]) 104.1
  formed: Cl-H in hydrogen chloride (Cl) 103.0, C-H in CC(=O)C=Cc1ccccc1 113.0

CC(=O)CC(=O)C=CCc1ccccc1 + hydrogen fluoride (F) → CC(=O)CC(=O)C=CF + toluene (Cc1ccccc1): ΔH 13.1 kcal/mol
  broken: C-C in CC(=O)CC(=O)C=CCc1ccccc1 90.2, F-H in hydrogen fluoride (F) 136.3
  formed: C-F in CC(=O)CC(=O)C=CF 123.9, C-H in toluene (Cc1ccccc1) 89.5

CC(=O)CC=CC(=O)CN + hydrogen fluoride (F) → NF + CC(=O)C=CCC(C)=O: ΔH 50.5 kcal/mol
  broken: N-C in CC(=O)CC=CC(=O)CN 80.8, F-H in hydrogen fluoride (F) 136.3
  formed: N-F in NF 69.7, C-H in CC(=O)C=CCC(C)=O 96.9

CC(=O)CC=CC(=O)C[N+](=O)[O-] + chlorine (ClCl) → hydrogen chloride (Cl) + O=C(C=CCC(=O)CCl)C[N+](=O)[O-]: ΔH -24.4 kcal/mol
  broken: H-C in CC(=O)CC=CC(=O)C[N+](=O)[O-] 96.8, Cl-Cl in chlorine (ClCl) 57.8
  formed: H-Cl in hydrogen chloride (Cl) 103.0, C-Cl in O=C(C=CCC(=O)CCl)C[N+](=O)[O-] 76.0

CC(=O)CCC(=O)C=CCO + chloromethane (CCl) → CC=CCO + CC(=O)CCC(=O)Cl: ΔH -5.5 kcal/mol
  broken: C-C in CC(=O)CCC(=O)C=CCO 97.8, C-Cl in chloromethane (CCl) 83.6
  formed: C-C in CC=CCO 101.9, C-Cl in CC(=O)CCC(=O)Cl 85.0

CC(=O)CCC(=O)C=Cc1ccccc1 + water (O) → acetic acid (CC(=O)O) + CCC(=O)C=Cc1ccccc1: ΔH -6.9 kcal/mol
  broken: C-C in CC(=O)CCC(=O)C=Cc1ccccc1 85.3, O-H in water (O) 118.6
  formed: C-O in acetic acid (CC(=O)O) 109.3, C-H in CCC(=O)C=Cc1ccccc1 101.5

CC(=O)NC=CC(=O)CC(=O)O + water (O) → O=C(O)O + CC(=O)C=CNC(C)=O: ΔH -3.5 kcal/mol
  broken: C-C in CC(=O)NC=CC(=O)CC(=O)O 85.0, O-H in water (O) 118.6
  formed: C-O in O=C(O)O 111.2, C-H in CC(=O)C=CNC(C)=O 95.9

CC(=O)NCC(=O)C=CCF + methane (C) → CC(=O)CNC(C)=O + C=CCF: ΔH 5.5 kcal/mol
  broken: C-C in CC(=O)NCC(=O)C=CCF 99.9, C-H in methane (C) 104.7
  formed: C-C in CC(=O)CNC(C)=O 87.4, C-H in C=CCF 111.7